Geometry of CP(C)[C@@H](Br)CCC1CC1, C8H16BrP (calculated, isolated molecules, Å, at the energy minimum)

26
CP(C)[C@@H](Br)CCC1CC1 C8H16BrP
C -2.63 -1.94 -0.21
P -1.68 -1.17 -1.58
C -3.04 -0.39 -2.52
C -0.93 0.30 -0.73
Br -2.23 1.47 0.20
C 0.17 -0.10 0.23
C 1.05 1.06 0.69
C 2.17 0.60 1.59
C 3.46 1.36 1.62
C 3.40 0.01 0.97
H -3.30 -1.23 0.26
H -3.20 -2.77 -0.63
H -1.95 -2.34 0.53
H -2.62 0.28 -3.28
H -3.71 0.18 -1.88
H -3.60 -1.17 -3.03
H -0.54 0.95 -1.51
H -0.26 -0.60 1.10
H 0.80 -0.83 -0.28
H 0.44 1.80 1.21
H 1.48 1.55 -0.18
H 1.85 0.16 2.53
H 3.98 1.45 2.56
H 3.54 2.22 0.97
H 3.89 -0.82 1.47
H 3.44 -0.03 -0.11

Rotational constants (GHz): 1.193, 0.407, 0.335